**Geometry of C1C[C@H]2N[C@@H]3NCSC[C@H]3COC[C@H]2O1, C10H18N2O2S (calculated, isolated molecules, Å, at the energy minimum)**

Rotational constants (GHz): 1.000, 0.361, 0.296

33
C10H18N2O2S
H -3.85 -0.80 -0.06
C -3.45 0.10 0.42
H 3.26 2.65 -2.00
C 2.56 2.35 -1.23
C 0.36 -2.04 0.98
S -3.20 -0.28 2.17
C 0.69 1.02 -0.61
H 2.45 3.17 -0.51
C 2.32 -0.89 0.20
H -1.65 -1.40 -0.81
C -1.91 -1.50 1.90
C 2.00 0.60 0.13
C -1.21 -0.52 -0.31
H 0.53 2.71 -2.00
H 1.98 0.99 1.15
C 1.21 1.89 -1.75
N -2.21 0.55 -0.19
H 0.08 1.62 0.06
N -0.09 -0.10 -1.12
O 3.08 1.20 -0.59
H 1.37 1.28 -2.64
H -4.19 0.89 0.37
H -2.34 -2.38 1.42
H 0.18 -2.80 1.73
H -0.33 -0.10 1.60
O 1.66 -1.56 1.26
H -2.42 0.89 -1.12
H -0.39 0.07 -2.07
H 0.34 -2.52 -0.01
H 3.38 -0.97 0.40
H -1.56 -1.80 2.89
H 2.10 -1.36 -0.76
C -0.74 -0.97 1.07